Geometry and vibrations, calculated (gas phase, Å, at the energy minimum)

**CC(=O)N[C@H]1CCC[C@H]1O, C7H13NO2**

23
CC(=O)N[C@H]1CCC[C@H]1O
H -1.433 1.024 -2.569
O 1.107 -0.161 -1.957
C 1.789 -0.262 1.017
N 0.461 -0.071 0.853
H -2.268 1.435 0.150
H 1.718 -0.698 -1.436
H 3.114 1.307 1.529
C -1.064 0.829 -1.565
C -0.198 -0.428 -1.512
H -3.167 0.495 -1.014
H -2.345 -1.554 -0.219
H -0.006 0.607 1.428
C -1.812 -0.706 0.207
O 2.411 -1.085 0.356
C -0.323 -0.895 -0.055
H -0.437 1.672 -1.277
H 0.010 -1.925 0.066
H -0.655 -1.215 -2.126
C -2.193 0.594 -0.539
H -2.044 -0.682 1.271
C 2.468 0.601 2.047
H 3.096 -0.032 2.668
H 1.769 1.151 2.674

Frequencies (harmonic, cm-1): 39, 57, 70, 95, 155, 213, 267, 319, 385, 402, 428, 512, 556, 606, 624, 665, 698, 784, 871, 897, 901, 956, 986, 1007, 1032, 1056, 1062, 1084, 1117, 1175, 1214, 1227, 1246, 1276, 1290, 1305, 1318, 1334, 1342, 1394, 1395, 1412, 1453, 1479, 1493, 1495, 1500, 1523, 1551, 1720, 2977, 3057, 3058, 3063, 3073, 3087, 3098, 3114, 3129, 3140, 3154, 3650, 3709
Zero-point energy: 5.473 eV
Entropy at 298.15 K (vibrations below 60 cm^-1 counted as 60): 426.1 J/(mol K)
Rotational constants (GHz): 2.241, 0.971, 0.823

**CC(=O)N[C@H]1CCC[C@@H]1O, C7H13NO2**

23
CC(=O)N[C@H]1CCC[C@@H]1O
C 0.604 -0.329 1.135
C 2.624 0.084 -0.175
H -3.304 1.321 -1.222
C -3.448 0.387 -0.683
H -1.075 1.160 -1.253
H -4.057 0.567 0.200
O -2.135 -1.263 0.439
H 2.601 -0.622 1.915
H 1.524 0.416 -2.060
H 2.888 -0.928 -0.487
C 2.081 0.070 1.257
H 2.159 1.069 1.687
N -1.017 0.344 -0.672
H 3.505 0.711 -0.294
H -0.040 0.366 1.682
H 1.266 1.638 -0.805
H -0.484 -1.872 1.410
O 0.431 -1.640 1.624
C 0.282 -0.229 -0.378
C -2.154 -0.252 -0.253
H 0.307 -1.252 -0.762
C 1.426 0.570 -0.986
H -3.984 -0.315 -1.319

Frequencies (harmonic, cm-1): 54, 67, 81, 111, 161, 245, 298, 327, 376, 409, 436, 523, 544, 600, 632, 648, 697, 811, 870, 926, 934, 960, 974, 1013, 1029, 1062, 1068, 1099, 1138, 1143, 1203, 1221, 1259, 1283, 1286, 1317, 1327, 1344, 1352, 1360, 1405, 1413, 1451, 1480, 1487, 1493, 1498, 1513, 1552, 1722, 3010, 3021, 3041, 3054, 3060, 3060, 3099, 3113, 3129, 3144, 3151, 3654, 3715
Zero-point energy: 5.483 eV
Entropy at 298.15 K (vibrations below 60 cm^-1 counted as 60): 420.6 J/(mol K)
Rotational constants (GHz): 2.561, 0.884, 0.710

**CC(=O)N[C@H]1CCC[C@H]1S(C)(=O)=O, C8H15NO3S**

28
CC(=O)N[C@H]1CCC[C@H]1S(C)(=O)=O
C 1.298 -1.620 -0.483
H 3.124 -1.545 0.724
H -0.152 2.703 -2.078
C -0.162 1.930 -2.844
C -2.643 0.285 1.200
C -0.195 0.535 -2.272
H -0.865 -1.403 -0.669
O -0.396 -0.451 -2.962
C 2.271 -0.921 0.467
H -0.455 -1.648 1.656
H 0.071 1.281 -0.373
H 1.603 -1.608 -1.526
H 0.731 2.028 -3.459
H 1.630 -1.198 2.553
H -3.299 1.046 1.616
H 1.620 0.474 2.027
H -1.026 2.062 -3.490
C -0.041 -0.725 1.252
H 2.655 -0.018 -0.004
H 1.145 -2.658 -0.183
S -1.064 0.556 1.940
O -1.174 0.324 3.349
H -2.996 -0.707 1.470
N 0.032 0.444 -0.935
H -2.557 0.400 0.123
O -0.574 1.831 1.477
C 1.429 -0.549 1.706
C -0.010 -0.850 -0.282

Frequencies (harmonic, cm-1): 32, 56, 62, 86, 96, 123, 166, 204, 210, 227, 254, 282, 338, 347, 402, 460, 508, 529, 547, 602, 635, 657, 679, 766, 798, 844, 878, 915, 924, 956, 970, 986, 992, 1014, 1031, 1060, 1061, 1098, 1122, 1171, 1192, 1212, 1254, 1264, 1298, 1308, 1312, 1335, 1341, 1351, 1361, 1368, 1393, 1412, 1460, 1464, 1481, 1495, 1496, 1497, 1517, 1559, 1740, 3048, 3057, 3059, 3070, 3076, 3081, 3087, 3116, 3133, 3137, 3139, 3154, 3166, 3172, 3583
Zero-point energy: 6.402 eV
Entropy at 298.15 K (vibrations below 60 cm^-1 counted as 60): 496.4 J/(mol K)
Rotational constants (GHz): 1.023, 0.559, 0.440

**CC(=O)O[C@H]1CCC[C@H]1Br, C7H11BrO2**

21
CC(=O)O[C@H]1CCC[C@H]1Br
C -0.807 -0.259 1.472
C -0.378 -0.254 0.010
H 2.359 -2.956 -0.885
H -1.150 -0.678 -0.637
H 2.737 -2.250 -2.478
C -0.274 1.220 -0.366
C 1.196 -1.254 -1.415
C 2.474 -2.034 -1.450
O 0.578 -0.871 -2.375
H -0.210 1.394 -1.433
H -1.114 1.660 2.449
H -1.461 2.879 0.405
H 3.261 -1.451 -0.976
H 0.088 -0.285 2.092
O 0.811 -1.022 -0.144
C -1.501 1.797 0.316
H -2.367 1.545 -0.302
H -2.614 0.894 1.962
H -1.401 -1.139 1.706
Br 1.355 1.999 0.382
C -1.581 1.064 1.669

Frequencies (harmonic, cm-1): 43, 47, 89, 94, 124, 172, 197, 282, 340, 377, 506, 550, 604, 633, 688, 701, 803, 856, 906, 920, 948, 990, 1016, 1028, 1063, 1073, 1116, 1148, 1174, 1219, 1246, 1262, 1281, 1296, 1308, 1331, 1347, 1359, 1397, 1418, 1480, 1487, 1488, 1496, 1519, 1798, 3040, 3053, 3067, 3076, 3084, 3116, 3127, 3137, 3143, 3167, 3183
Zero-point energy: 4.737 eV
Entropy at 298.15 K (vibrations below 60 cm^-1 counted as 60): 437.4 J/(mol K)
Rotational constants (GHz): 1.290, 0.746, 0.576

**CC(=O)O[C@H]1CCC[C@@H]1C, C8H14O2**

24
CC(=O)O[C@H]1CCC[C@@H]1C
C -1.599 1.325 -0.341
O 2.222 -1.055 -0.803
C -1.792 0.829 1.091
H 0.367 -0.378 -2.683
H 3.000 -1.192 2.240
H 3.244 0.446 1.654
H -1.063 1.294 1.757
H -2.308 -1.155 0.432
H 0.519 1.135 -0.755
C -0.522 0.148 -2.340
H 4.131 -0.892 0.892
H -0.139 -1.615 -0.504
C -0.258 -0.689 0.055
H -1.387 -0.502 -2.483
C 3.193 -0.598 1.350
H -1.457 2.402 -0.414
H -2.482 1.069 -0.932
H -1.311 -1.182 1.891
C 2.080 -0.770 0.360
O 0.886 -0.558 0.934
C -0.386 0.537 -0.877
C -1.485 -0.660 0.952
H -2.786 1.029 1.486
H -0.668 1.031 -2.963

Frequencies (harmonic, cm-1): 43, 50, 85, 100, 164, 234, 250, 292, 316, 376, 420, 508, 553, 609, 653, 664, 843, 865, 867, 915, 923, 930, 991, 998, 1004, 1033, 1056, 1072, 1087, 1140, 1171, 1206, 1220, 1250, 1291, 1303, 1318, 1327, 1346, 1352, 1372, 1399, 1410, 1418, 1481, 1483, 1488, 1496, 1503, 1510, 1514, 1789, 3028, 3032, 3046, 3053, 3059, 3065, 3096, 3100, 3103, 3111, 3120, 3129, 3141, 3180
Zero-point energy: 5.762 eV
Entropy at 298.15 K (vibrations below 60 cm^-1 counted as 60): 425.7 J/(mol K)
Rotational constants (GHz): 2.150, 0.966, 0.771

**CC(=O)O[C@H]1CCC[C@H]1C#N, C8H11NO2**

22
CC(=O)O[C@H]1CCC[C@H]1C#N
H -0.549 1.492 -0.019
O -1.266 -0.433 -0.090
O -1.544 0.605 -2.065
C 2.083 1.036 0.294
H 1.808 1.631 2.375
H 1.017 0.584 -1.586
H -2.460 -2.284 -1.508
C 0.175 0.329 1.681
H -0.470 0.917 2.328
H 3.116 0.770 0.088
H -3.410 -1.116 -2.460
C 1.088 0.238 -0.558
H -3.639 -1.264 -0.698
C 1.659 0.754 1.749
C 1.421 -1.189 -0.566
H 0.058 -0.718 1.954
C -1.857 -0.264 -1.293
C -0.217 0.481 0.216
C -2.918 -1.297 -1.512
H 1.954 2.091 0.054
N 1.691 -2.313 -0.551
H 2.259 -0.050 2.167

Frequencies (harmonic, cm-1): 41, 56, 67, 91, 109, 150, 177, 250, 329, 347, 414, 486, 563, 604, 668, 672, 691, 804, 824, 872, 906, 919, 980, 999, 1020, 1040, 1069, 1075, 1114, 1162, 1184, 1218, 1238, 1279, 1291, 1302, 1322, 1346, 1354, 1382, 1402, 1419, 1480, 1487, 1496, 1502, 1523, 1801, 2291, 3066, 3068, 3074, 3082, 3083, 3117, 3119, 3131, 3140, 3143, 3184
Zero-point energy: 4.961 eV
Entropy at 298.15 K (vibrations below 60 cm^-1 counted as 60): 442.6 J/(mol K)
Rotational constants (GHz): 1.835, 0.801, 0.711